# Bond lengths and angles, computed (isolated molecules, atoms numbered as in the SMILES, hydrogens last)

## C1CCC(COc2nnno2)CC1

| bond | length (Å) |
| --- | --- |
| C1-C2 | 1.525 |
| C2-C3 | 1.525 |
| C3-C4 | 1.528 |
| C4-C5 | 1.512 |
| C5-O6 | 1.455 |
| O6-C7 | 1.302 |
| C7:N8 | 1.306 |
| N8:N9 | 1.370 |
| N9:N10 | 1.247 |
| N10:O11 | 1.441 |
| C4-C12 | 1.526 |
| C12-C13 | 1.525 |
| C13-C1 | 1.525 |
| O11:C7 | 1.318 |

| angle | value (degrees) |
| --- | --- |
| C2-C1-C13 | 110.9 |
| C1-C2-C3 | 111.2 |
| C2-C3-C4 | 111.2 |
| C3-C4-C5 | 108.8 |
| C3-C4-C12 | 110.8 |
| C5-C4-C12 | 111.9 |
| C4-C5-O6 | 112.0 |
| C5-O6-C7 | 115.2 |
| O6-C7-N8 | 129.1 |
| O6-C7-O11 | 116.7 |
| N8-C7-O11 | 114.2 |
| C7-N8-N9 | 103.1 |
| N8-N9-N10 | 113.1 |
| N9-N10-O11 | 106.8 |

## C1CCC(COc2nnon2)C1

| bond | length (Å) |
| --- | --- |
| C1-C2 | 1.526 |
| C2-C3 | 1.528 |
| C3-C4 | 1.545 |
| C4-C5 | 1.509 |
| C5-O6 | 1.446 |
| O6-C7 | 1.313 |
| C7:N8 | 1.380 |
| N8:N9 | 1.255 |
| N9:O10 | 1.383 |
| O10:N11 | 1.369 |
| C4-C12 | 1.550 |
| C12-C1 | 1.530 |
| N11:C7 | 1.301 |

| angle | value (degrees) |
| --- | --- |
| C2-C1-C12 | 103.1 |
| C1-C2-C3 | 102.8 |
| C2-C3-C4 | 104.9 |
| C3-C4-C5 | 112.9 |
| C3-C4-C12 | 105.7 |
| C5-C4-C12 | 113.0 |
| C4-C5-O6 | 107.6 |
| C5-O6-C7 | 114.8 |
| O6-C7-N8 | 119.9 |
| O6-C7-N11 | 127.4 |
| N8-C7-N11 | 112.6 |
| C7-N8-N9 | 106.6 |
| N8-N9-O10 | 108.7 |
| N9-O10-N11 | 108.9 |

## C1CCC(CS[C@H]2COCCC[C@H]3NCC[C@@H]32)CC1

| bond | length (Å) |
| --- | --- |
| C1-C2 | 1.525 |
| C2-C3 | 1.525 |
| C3-C4 | 1.529 |
| C4-C5 | 1.524 |
| C5-S6 | 1.809 |
| S6-C7 | 1.829 |
| C7-C8 | 1.531 |
| C8-O9 | 1.416 |
| O9-C10 | 1.416 |
| C10-C11 | 1.518 |
| C11-C12 | 1.524 |
| C12-C13 | 1.523 |
| C13-N14 | 1.467 |
| N14-C15 | 1.460 |
| C15-C16 | 1.532 |
| C16-C17 | 1.548 |
| C4-C18 | 1.525 |
| C18-C19 | 1.525 |
| C19-C1 | 1.525 |
| C17-C7 | 1.533 |
| C17-C13 | 1.563 |

| angle | value (degrees) |
| --- | --- |
| C2-C1-C19 | 111.0 |
| C1-C2-C3 | 111.1 |
| C2-C3-C4 | 111.4 |
| C3-C4-C5 | 109.8 |
| C3-C4-C18 | 110.2 |
| C5-C4-C18 | 112.7 |
| C4-C5-S6 | 117.6 |
| C5-S6-C7 | 104.2 |
| S6-C7-C8 | 108.0 |
| S6-C7-C17 | 114.1 |
| C8-C7-C17 | 116.8 |
| C7-C8-O9 | 111.7 |
| C8-O9-C10 | 114.9 |
| O9-C10-C11 | 114.1 |